A distorted molecule, calculated forces (kJ/mol/Å, ±0.9) and positions (Å). Atoms in the order of the SMILES, hydrogens last

C=CCCS

Energy above the relaxed shape: 142.9 kJ/mol

atom  Fx (kJ/mol/Å)  Fy (kJ/mol/Å)  Fz (kJ/mol/Å)  x (Å)   y (Å)   z (Å)
C1    -22.2          -492.5         119.6          0.025   0.269   -1.997
C2    -158.5         78.1           -693.1         0.400   -0.416  -0.821
C3    372.5          -171.8         448.1          0.687   0.384   0.286
C4    422.3          -73.3          113.8          -0.168  -0.118  1.512
S5    -202.7         123.6          139.6          -1.782  0.422   1.405
H6    -28.7          191.8          -26.3          -0.048  1.296   -1.955
H7    84.7           123.7          106.3          -0.357  -0.350  -2.879
H8    -14.6          91.9           101.3          0.534   -1.512  -0.975
H9    -184.5         75.8           -6.3           1.808   0.055   0.556
H10   -65.3          8.9            -42.9          0.765   1.460   0.210
H11   -15.7          211.2          13.3           -0.063  -1.286  1.556
H12   -175.1         -117.5         -169.6         0.401   0.360   2.456
H13   -12.2          -50.1          -103.9         -2.088  -0.105  0.260

Bond to hydrogen, length, relaxed length, force on H away from its neighbour:
C1–H6 1.030 1.082 192.1
C1–H7 1.143 1.081 -177.3
C2–H8 1.115 1.086 -106.1
C3–H9 1.199 1.093 -194.7
C3–H10 1.081 1.091 7.2
C4–H11 1.174 1.090 -211.1
C4–H12 1.201 1.089 -262.9
S5–H13 1.297 1.337 115.0